Torsional profiles (computed, isolated molecules, the rest relaxed at each angle, atoms numbered as in the SMILES, hydrogens last, ±0.1 kcal/mol)

O=c1ccoc([N+](=O)[O-])c1

O5-C6-N7-O8 angle (degrees): energy (kcal/mol)
- -150: 0.8
- -120: 2.9
- -90: 4.1
- -60: 2.9
- -30: 0.8
- 0: 0.0
- 30: 0.8
- 60: 2.9
- 90: 4.1
- 120: 2.9
- 150: 0.8
- 180: 0.0

CCCC#CCc1ccccc1

C1-C2-C3-C4 angle (degrees): energy (kcal/mol)
- -150: 2.0
- -120: 3.7
- -90: 1.8
- -60: 0.0
- -30: 2.1
- 0: 4.3
- 30: 2.1
- 60: 0.0
- 90: 1.8
- 120: 3.7
- 150: 2.0
- 180: 0.4

C[SiH2]N

C1-Si2-N3-H9 angle (degrees): energy (kcal/mol)
- -150: 0.1
- -120: 0.4
- -90: 0.3
- -60: 0.0
- -30: 0.3
- 0: 0.6
- 30: 0.3
- 60: 0.0
- 90: 0.3
- 120: 0.4
- 150: 0.1
- 180: 0.1